Computed positions (Å), relaxed molecules. Atoms in the order of the SMILES, hydrogens last

**C=CC[C@@H](N)C[C@@H]1CO1**

C1: at (2.638, -2.524, 0.148)
C2: at (1.542, -2.186, -0.528)
C3: at (1.156, -0.782, -0.874)
C4: at (-0.089, -0.326, -0.113)
N5: at (0.220, -0.293, 1.311)
C6: at (-0.521, 1.067, -0.556)
C7: at (-1.892, 1.428, -0.066)
C8: at (-2.236, 2.777, 0.376)
O9: at (-2.023, 1.734, 1.331)
H10: at (2.861, -3.555, 0.382)
H11: at (3.342, -1.773, 0.480)
H12: at (0.854, -2.966, -0.841)
H13: at (1.975, -0.100, -0.634)
H14: at (0.953, -0.712, -1.946)
H15: at (-0.905, -1.024, -0.358)
H16: at (-0.554, 0.083, 1.842)
H17: at (0.426, -1.221, 1.653)
H18: at (-0.529, 1.113, -1.649)
H19: at (0.207, 1.793, -0.188)
H20: at (-2.700, 0.805, -0.437)
H21: at (-3.257, 3.124, 0.303)
H22: at (-1.469, 3.542, 0.364)

Bonds of each atom but hydrogen, with their lengths:
C1: C2 1.331, H10 1.080, H11 1.082
C2: C1 1.331, C3 1.497, H12 1.086
C3: C2 1.497, C4 1.529, H13 1.092, H14 1.093
C4: C3 1.529, N5 1.458, C6 1.524, H15 1.101
N5: C4 1.458, H16 1.011, H17 1.010
C6: C4 1.524, C7 1.500, H18 1.094, H19 1.092
C7: C6 1.500, C8 1.461, O9 1.436, H20 1.086
C8: C7 1.461, O9 1.430, H21 1.081, H22 1.083
O9: C7 1.436, C8 1.430

Double bond: C1=C2

**CS(=O)(=O)[C@@H](C=O)/C=C/[SiH3]**

C1: at (0.511, 0.778, 2.139)
S2: at (1.563, 0.936, 0.732)
O3: at (1.213, 2.130, 0.029)
O4: at (2.918, 0.708, 1.142)
C5: at (1.108, -0.475, -0.308)
C6: at (1.661, -1.717, 0.370)
O7: at (0.983, -2.424, 1.073)
C8: at (-0.363, -0.530, -0.575)
C9: at (-0.976, 0.238, -1.485)
Si10: at (-2.809, 0.153, -1.778)
H11: at (-0.518, 0.921, 1.826)
H12: at (0.820, 1.570, 2.818)
H13: at (0.662, -0.197, 2.593)
H14: at (1.684, -0.257, -1.211)
H15: at (2.728, -1.917, 0.208)
H16: at (-0.916, -1.236, 0.033)
H17: at (-0.368, 0.938, -2.051)
H18: at (-3.091, -0.240, -3.172)
H19: at (-3.431, 1.467, -1.531)
H20: at (-3.376, -0.848, -0.854)

Bonds of each atom but hydrogen, with their lengths:
C1: S2 1.764, H11 1.085, H12 1.088, H13 1.086
S2: C1 1.764, O3 1.429, O4 1.434, C5 1.811
O3: S2 1.429
O4: S2 1.434
C5: S2 1.811, C6 1.519, C8 1.496, H14 1.093
C6: C5 1.519, O7 1.206, H15 1.098
O7: C6 1.206
C8: C5 1.496, C9 1.339, H16 1.083
C9: C8 1.339, Si10 1.858, H17 1.086
Si10: C9 1.858, H18 1.476, H19 1.475, H20 1.476

Double bonds: S2=O3, S2=O4, C6=O7, C8=C9

**CC(=O)/C=C/C(=O)CBr**

C1: at (-1.405, -0.076, -2.323)
C2: at (-1.748, -0.111, -0.858)
O3: at (-2.894, -0.210, -0.467)
C4: at (-0.654, -0.022, 0.144)
C5: at (0.637, 0.146, -0.167)
C6: at (1.734, 0.282, 0.820)
O7: at (2.862, 0.523, 0.445)
C8: at (1.442, 0.141, 2.296)
Br9: at (1.130, -1.729, 2.718)
H10: at (-0.896, 0.855, -2.574)
H11: at (-0.736, -0.897, -2.576)
H12: at (-2.321, -0.157, -2.899)
H13: at (-0.989, -0.106, 1.171)
H14: at (0.966, 0.223, -1.196)
H15: at (2.312, 0.454, 2.860)
H16: at (0.555, 0.683, 2.606)

Bonds of each atom but hydrogen, with their lengths:
C1: C2 1.505, H10 1.090, H11 1.089, H12 1.085
C2: C1 1.505, O3 1.215, C4 1.486
O3: C2 1.215
C4: C2 1.486, C5 1.339, H13 1.084
C5: C4 1.339, C6 1.482, H14 1.083
C6: C5 1.482, O7 1.213, C8 1.511
O7: C6 1.213
C8: C6 1.511, Br9 1.942, H15 1.083, H16 1.085
Br9: C8 1.942

Double bonds: C2=O3, C4=C5, C6=O7